# Conformers, calculated (isolated molecules, atoms numbered as in the SMILES, hydrogens last, ±0.4 kJ/mol)

## C[S@](=O)CC(=O)NCc1ccc(C#N)cc1

conformer,shape,ΔE (kJ/mol)
1,C1-S2-C4-C5 53°; S2-C4-C5-O6 -121°; C4-C5-N7-C8 -167°; C5-N7-C8-C9 74°; N7-C8-C9-C10 77°; hydrogen bond N7-H···O3 1.97 Å,0.0
2,C1-S2-C4-C5 55°; S2-C4-C5-O6 -133°; C4-C5-N7-C8 180°; C5-N7-C8-C9 -89°; N7-C8-C9-C10 -100°; hydrogen bond N7-H···O3 1.95 Å,6.6
3,C1-S2-C4-C5 54°; S2-C4-C5-O6 -131°; C4-C5-N7-C8 -178°; C5-N7-C8-C9 -91°; N7-C8-C9-C10 -105°; hydrogen bond N7-H···O3 1.96 Å,6.7
4,C1-S2-C4-C5 178°; S2-C4-C5-O6 130°; C4-C5-N7-C8 174°; C5-N7-C8-C9 -82°; N7-C8-C9-C10 86°; hydrogen bond N7-H···O3 2.00 Å,10.8

## C[S@](=O)CNC(=O)CN

conformer,shape,ΔE (kJ/mol)
1,C1-S2-C4-N5 65°; S2-C4-N5-C6 -105°; C4-N5-C6-O7 -4°; N5-C6-C8-N9 -16°; C6-C8-N9-H18 -85°,0.0
2,C1-S2-C4-N5 62°; S2-C4-N5-C6 -104°; C4-N5-C6-O7 -4°; N5-C6-C8-N9 11°; C6-C8-N9-H18 -150°,0.8
3,C1-S2-C4-N5 177°; S2-C4-N5-C6 95°; C4-N5-C6-O7 7°; N5-C6-C8-N9 -11°; C6-C8-N9-H18 -90°,6.5
4,C1-S2-C4-N5 -76°; S2-C4-N5-C6 100°; C4-N5-C6-O7 -1°; N5-C6-C8-N9 -13°; C6-C8-N9-H18 -90°; hydrogen bond N5-H···N9 2.15 Å,7.5
5,C1-S2-C4-N5 -77°; S2-C4-N5-C6 101°; C4-N5-C6-O7 -2°; N5-C6-C8-N9 13°; C6-C8-N9-H18 90°; hydrogen bond N5-H···N9 2.15 Å,7.6

## C[S@](=O)CNC(=O)COc1ccccc1

conformer,shape,ΔE (kJ/mol)
1,C1-S2-C4-N5 71°; S2-C4-N5-C6 -134°; C4-N5-C6-O7 -6°; N5-C6-C8-O9 -33°; C6-C8-O9-C10 -68°,0.0
2,C1-S2-C4-N5 68°; S2-C4-N5-C6 -124°; C4-N5-C6-O7 -5°; N5-C6-C8-O9 -30°; C6-C8-O9-C10 -72°,0.2
3,C1-S2-C4-N5 62°; S2-C4-N5-C6 -108°; C4-N5-C6-O7 -6°; N5-C6-C8-O9 -9°; C6-C8-O9-C10 -179°,2.2
4,C1-S2-C4-N5 -65°; S2-C4-N5-C6 -84°; C4-N5-C6-O7 -10°; N5-C6-C8-O9 -23°; C6-C8-O9-C10 -70°,7.3
5,C1-S2-C4-N5 174°; S2-C4-N5-C6 101°; C4-N5-C6-O7 4°; N5-C6-C8-O9 -19°; C6-C8-O9-C10 -77°,8.0

## CSCC(=O)NCC(=O)O

conformer,shape,ΔE (kJ/mol)
1,C1-S2-C3-C4 -67°; S2-C3-C4-O5 148°; C3-C4-N6-C7 173°; C4-N6-C7-C8 -81°; N6-C7-C8-O9 -5°,0.0
2,C1-S2-C3-C4 -69°; S2-C3-C4-O5 156°; C3-C4-N6-C7 -179°; C4-N6-C7-C8 -170°; N6-C7-C8-O9 2°,4.0
3,C1-S2-C3-C4 71°; S2-C3-C4-O5 -159°; C3-C4-N6-C7 -177°; C4-N6-C7-C8 -76°; N6-C7-C8-O9 -122°; hydrogen bond O10-H···O5 1.77 Å,5.6
4,C1-S2-C3-C4 69°; S2-C3-C4-O5 -159°; C3-C4-N6-C7 166°; C4-N6-C7-C8 -76°; N6-C7-C8-O9 -7°,6.5
5,C1-S2-C3-C4 67°; S2-C3-C4-O5 -150°; C3-C4-N6-C7 -178°; C4-N6-C7-C8 71°; N6-C7-C8-O9 -165°,8.5